Calculated forces (±0.009 eV/Å), one bond to hydrogen stretched or pressed. Atoms in the order of the SMILES, hydrogens last

| molecule | bond | relaxed length (Å) | length (Å) | force on H, away from its neighbour (eV/Å) | energy above the relaxed shape (eV) |
| --- | --- | --- | --- | --- | --- |
| C#CC[C@H](CC#N)N=O | C5–H14 | 1.090 | 1.307 | -3.981 | 0.532 |